Geometry and vibrations of C=C[C@]1([N+](=O)[O-])CC[C@H](Oc2ccns2)CC1, C11H14N2O3S, calculated (isolated molecules, Å, at the energy minimum):

31
C11H14N2O3S
C 0.0278 -2.5144 3.4356
C -0.6532 0.5418 -2.7878
H 0.9374 1.3475 -5.5735
H -1.8086 0.2124 2.3011
H 0.2538 -1.5002 -0.3045
H 0.5847 -1.9173 4.1451
C 0.3247 1.2426 -3.4492
C 0.0159 -0.7191 1.6437
H -0.8634 -2.7015 1.5505
C -0.9934 1.4047 0.6902
H -1.8777 -0.5559 0.7184
H -1.9350 1.8978 0.4518
S -1.5151 -0.4269 -3.9161
O 2.0603 -0.1023 2.6439
H 1.0273 1.9253 -3.0023
H 0.0331 2.2198 -1.0126
O 0.2509 0.6919 3.5182
C 1.1093 0.4727 -0.3164
O -1.0171 0.5126 -1.4991
C -1.2650 0.0678 1.3710
N 0.8476 0.0333 2.6809
H 1.7683 -1.3810 0.5833
H 1.7564 1.0899 0.3106
H -0.4441 2.0619 1.3671
C 0.8375 -0.8646 0.3640
H 1.6413 0.3027 -1.2519
C 0.2747 0.9267 -4.8301
H -0.2603 -3.5077 3.7455
N -0.6381 0.0664 -5.2278
C -0.3025 -2.0678 2.2278
C -0.1776 1.2410 -0.5773

Frequencies (harmonic, cm-1): 28, 48, 56, 64, 72, 119, 147, 174, 204, 251, 279, 304, 342, 370, 388, 400, 432, 459, 498, 540, 552, 571, 598, 613, 662, 684, 749, 760, 778, 785, 797, 828, 839, 859, 897, 918, 939, 949, 967, 972, 977, 1005, 1058, 1065, 1082, 1103, 1116, 1182, 1183, 1195, 1230, 1266, 1272, 1277, 1312, 1337, 1348, 1366, 1371, 1377, 1389, 1397, 1404, 1418, 1468, 1472, 1483, 1486, 1489, 1500, 1570, 1599, 1694, 3048, 3052, 3060, 3063, 3067, 3104, 3108, 3131, 3133, 3153, 3164, 3197, 3245, 3247
Zero-point energy: 6.705 eV
Entropy at 298.15 K (vibrations below 60 cm^-1 counted as 60): 525.9 J/(mol K)
Rotational constants (GHz): 1.114, 0.210, 0.202